Computed bond dissociation enthalpies of C#Cc1cccnc1F (gas phase, 298.15 K, machine-learned potential, ±2 kJ/mol):

bond: radicals formed | bond dissociation enthalpy (kJ/mol)
- C-C: [C]#C + Fc1[c]cccn1 | 587
- C-F: C#Cc1[c]nccc1 + fluorine atom, [F] | 527
- C-H: [C]#Cc1cccnc1F + hydrogen atom, [H] | 553
- C-H: C#Cc1[c]ccnc1F + hydrogen atom, [H] | 478
- C-H: C#Cc1c[c]cnc1F + hydrogen atom, [H] | 480
- C-H: C#Cc1cc[c]nc1F + hydrogen atom, [H] | 457